**Geometry of SCC#CCCc1ccccc1, C11H12S (computed, isolated molecules, Å, at the energy minimum)**

24
SCC#CCCc1ccccc1
C 1.3126 -0.2186 1.6460
C -1.5136 -0.4959 -1.7053
C -1.8148 1.8816 -1.5152
C -0.1958 -0.3628 -1.2800
S -0.5732 -3.4099 1.1526
C 0.8912 -1.2767 2.0443
C -2.3273 0.6258 -1.8228
H -1.3737 -2.3858 0.8361
H 1.0940 -3.2313 2.8042
H 0.4291 -1.2406 -1.1793
C -0.4970 2.0100 -1.0915
H 2.3512 0.2201 -0.8342
H 1.1984 1.8633 1.4659
H 2.8274 1.2093 1.4006
H -1.9027 -1.4754 -1.9482
H -2.4388 2.7595 -1.6084
H -0.1013 2.9907 -0.8564
H -0.3560 -2.3841 3.3255
C 1.7990 1.0375 1.0801
C 1.7336 1.0356 -0.4574
C 0.3271 0.8915 -0.9680
H -3.3506 0.5234 -2.1557
H 2.1641 1.9705 -0.8187
C 0.3173 -2.5378 2.4856

Rotational constants (GHz): 1.097, 0.551, 0.401